Enthalpies of homolysis (calculated, gas phase, 298.15 K, ±2 kJ/mol)

NCc1ccc(C(N)=O)[nH]1

bond: radicals formed, enthalpy of homolysis (kJ/mol)
C-N: [NH2] + [CH2]c1ccc(C(N)=O)[nH]1, 300.2
C-H: N[CH]c1ccc(C(N)=O)[nH]1 + [H], 341.3
N-H: NCC1=CC=C(C(N)=O)[N]1 + [H], 390.4
C-N: NCc1ccc([C]=O)[nH]1 + [NH2], 412.7
N-H: [NH]Cc1ccc(C(N)=O)[nH]1 + [H], 420.6
C-C: [CH2]N + NC(=O)c1cc[c][nH]1, 436.8
N-H: [NH]C(=O)c1ccc(CN)[nH]1 + [H], 460.8
C-C: NCc1cc[c][nH]1 + N[C]=O, 469.4
C-H: NCc1c[c]c(C(N)=O)[nH]1 + [H], 495.3
C-H: NCc1[c]cc(C(N)=O)[nH]1 + [H], 499.3

NCc1ccc(Cc2ccccc2)[nH]1

C-N: [NH2] + [CH2]c1ccc(Cc2ccccc2)[nH]1, 299.7
C-H: NCc1ccc([CH]c2ccccc2)[nH]1 + [H], 333.9
C-H: N[CH]c1ccc(Cc2ccccc2)[nH]1 + [H], 346.7
C-C: [CH2]c1ccc(CN)[nH]1 + [c]1ccccc1, 368.6
N-H: NCC1=CC=C(Cc2ccccc2)[N]1 + [H], 379.4
C-C: NCc1cc[c][nH]1 + [CH2]c1ccccc1, 413.1
N-H: [NH]Cc1ccc(Cc2ccccc2)[nH]1 + [H], 420.7
C-C: [CH2]N + [c]1ccc(Cc2ccccc2)[nH]1, 437.1
C-H: NCc1ccc(Cc2c[c]ccc2)[nH]1 + [H], 470.3
C-H: NCc1ccc(Cc2[c]cccc2)[nH]1 + [H], 470.6
C-H: NCc1ccc(Cc2cc[c]cc2)[nH]1 + [H], 471.9
C-H: NCc1c[c]c(Cc2ccccc2)[nH]1 + [H], 498.3
C-H: NCc1[c]cc(Cc2ccccc2)[nH]1 + [H], 498.5